## Effects of one substituent (calculated, gas phase, 298.15 K, machine-learned potential, ±2 kJ/mol)

### Bond dissociation enthalpy

substituent	molecule	product	bond dissociation enthalpy (kJ/mol)
dimethylamino	C#Cc1nccc(N(C)C)n1	C#Cc1nc[c]c(N(C)C)n1 + [H]	471.5
phenyl	C#Cc1nccc(-c2ccccc2)n1	C#Cc1nc[c]c(-c2ccccc2)n1 + [H]	473.7
tert-butyl	C#Cc1nccc(C(C)(C)C)n1	C#Cc1nc[c]c(C(C)(C)C)n1 + [H]	474.9
ethyl	C#Cc1nccc(CC)n1	C#Cc1nc[c]c(CC)n1 + [H]	478.4
isopropyl	C#Cc1nccc(C(C)C)n1	C#Cc1nc[c]c(C(C)C)n1 + [H]	478.6
amino	C#Cc1nccc(N)n1	C#Cc1nc[c]c(N)n1 + [H]	478.9
cyclopropyl	C#Cc1nccc(C2CC2)n1	C#Cc1nc[c]c(C2CC2)n1 + [H]	479.1
vinyl	C#Cc1nccc(C=C)n1	C#Cc1nc[c]c(C=C)n1 + [H]	479.2
aminomethyl	C#Cc1nccc(CN)n1	C#Cc1nc[c]c(CN)n1 + [H]	479.5
H	C#Cc1ncccn1	C#Cc1nc[c]cn1 + [H]	480.1
benzyl	C#Cc1nccc(Cc2ccccc2)n1	C#Cc1nc[c]c(Cc2ccccc2)n1 + [H]	480.3
acetoxy	C#Cc1nccc(OC(C)=O)n1	C#Cc1nc[c]c(OC(C)=O)n1 + [H]	480.4
hydroxymethyl	C#Cc1nccc(CO)n1	C#Cc1nc[c]c(CO)n1 + [H]	480.6
methylthio	C#Cc1nccc(SC)n1	C#Cc1nc[c]c(SC)n1 + [H]	481.3
mercapto	C#Cc1nccc(S)n1	C#Cc1nc[c]c(S)n1 + [H]	481.6
acetamido	C#Cc1nccc(NC(C)=O)n1	C#Cc1nc[c]c(NC(C)=O)n1 + [H]	483.1
ethynyl	C#Cc1ccnc(C#C)n1	C#Cc1[c]cnc(C#C)n1 + [H]	483.2
bromo	C#Cc1nccc(Br)n1	C#Cc1nc[c]c(Br)n1 + [H]	484.9
chloro	C#Cc1nccc(Cl)n1	C#Cc1nc[c]c(Cl)n1 + [H]	485.9
methoxy	C#Cc1nccc(OC)n1	C#Cc1nc[c]c(OC)n1 + [H]	486.0
trifluoromethyl	C#Cc1nccc(C(F)(F)F)n1	C#Cc1nc[c]c(C(F)(F)F)n1 + [H]	486.3
cyano	C#Cc1nccc(C#N)n1	C#Cc1nc[c]c(C#N)n1 + [H]	486.4
hydroxy	C#Cc1nccc(O)n1	C#Cc1nc[c]c(O)n1 + [H]	487.0
methoxycarbonyl	C#Cc1nccc(C(=O)OC)n1	C#Cc1nc[c]c(C(=O)OC)n1 + [H]	487.8
acetyl	C#Cc1nccc(C(C)=O)n1	C#Cc1nc[c]c(C(C)=O)n1 + [H]	488.1
formyl	C#Cc1nccc(C=O)n1	C#Cc1nc[c]c(C=O)n1 + [H]	488.4
fluoro	C#Cc1nccc(F)n1	C#Cc1nc[c]c(F)n1 + [H]	488.4
nitro	C#Cc1nccc([N+](=O)[O-])n1	C#Cc1nc[c]c([N+](=O)[O-])n1 + [H]	490.2
carbamoyl	C#Cc1nccc(C(N)=O)n1	C#Cc1nc[c]c(C(N)=O)n1 + [H]	490.5
methylsulfonyl	C#Cc1nccc(S(C)(=O)=O)n1	C#Cc1nc[c]c(S(C)(=O)=O)n1 + [H]	491.1
carboxy	C#Cc1nccc(C(=O)O)n1	C#Cc1nc[c]c(C(=O)O)n1 + [H]	491.4

substituent	molecule	product	bond dissociation enthalpy (kJ/mol)
dimethylamino	CN(C)CC(=O)CN	CN(C)C[C]=O + [CH2]N	316.6
tert-butyl	CC(C)(C)CC(=O)CN	CC(C)(C)C[C]=O + [CH2]N	318.4
bromo	NCC(=O)CBr	[CH2]N + O=[C]CBr	319.6
amino	NCC(=O)CN	[CH2]N + NC[C]=O	320.1
chloro	NCC(=O)CCl	[CH2]N + O=[C]CCl	320.7
cyclopropyl	NCC(=O)CC1CC1	[CH2]N + O=[C]CC1CC1	321.0
H	CC(=O)CN	C[C]=O + [CH2]N	322.1
methyl	CCC(=O)CN	CC[C]=O + [CH2]N	322.4
ethyl	CCCC(=O)CN	CCC[C]=O + [CH2]N	322.4
isopropyl	CC(C)CC(=O)CN	CC(C)C[C]=O + [CH2]N	322.5
vinyl	C=CCC(=O)CN	C=CC[C]=O + [CH2]N	322.6
methoxy	COCC(=O)CN	COC[C]=O + [CH2]N	323.1
mercapto	NCC(=O)CS	[CH2]N + O=[C]CS	324.6
aminomethyl	NCCC(=O)CN	NCC[C]=O + [CH2]N	325.1
benzyl	NCC(=O)CCc1ccccc1	[CH2]N + O=[C]CCc1ccccc1	325.2
trifluoromethyl	NCC(=O)CC(F)(F)F	[CH2]N + O=[C]CC(F)(F)F	325.3
4-fluorophenyl	NCC(=O)Cc1ccc(F)cc1	[CH2]N + O=[C]Cc1ccc(F)cc1	325.5
phenyl	NCC(=O)Cc1ccccc1	[CH2]N + O=[C]Cc1ccccc1	325.6
acetoxy	CC(=O)OCC(=O)CN	CC(=O)OC[C]=O + [CH2]N	326.0
formyl	NCC(=O)CC=O	[CH2]N + O=[C]CC=O	326.2
nitrosooxy	NCC(=O)CON=O	[CH2]N + O=[C]CON=O	326.3
methylthio	CSCC(=O)CN	CSC[C]=O + [CH2]N	326.6
hydroxymethyl	NCC(=O)CCO	[CH2]N + O=[C]CCO	327.4
methoxycarbonyl	COC(=O)CC(=O)CN	COC(=O)C[C]=O + [CH2]N	327.4
ethynyl	C#CCC(=O)CN	C#CC[C]=O + [CH2]N	327.5
acetyl	CC(=O)CC(=O)CN	CC(=O)C[C]=O + [CH2]N	327.5
fluoro	NCC(=O)CF	[CH2]N + O=[C]CF	328.9
carboxy	NCC(=O)CC(=O)O	[CH2]N + O=[C]CC(=O)O	328.9
carbamoyl	NCC(=O)CC(N)=O	[CH2]N + NC(=O)C[C]=O	330.0
nitro	NCC(=O)C[N+](=O)[O-]	[CH2]N + O=[C]C[N+](=O)[O-]	330.1
trifluoromethoxy	NCC(=O)COC(F)(F)F	[CH2]N + O=[C]COC(F)(F)F	330.5
cyano	N#CCC(=O)CN	N#CC[C]=O + [CH2]N	332.4
hydroxy	NCC(=O)CO	[CH2]N + O=[C]CO	332.6
acetamido	CC(=O)NCC(=O)CN	CC(=O)NC[C]=O + [CH2]N	332.8
methylsulfonyl	CS(=O)(=O)CC(=O)CN	CS(=O)(=O)C[C]=O + [CH2]N	339.6
sulfooxy	NCC(=O)COS(=O)(=O)O	[CH2]N + O=[C]COS(=O)(=O)O	345.3

### Deprotonation enthalpy

substituent	molecule	product	deprotonation enthalpy (kJ/mol)
nitro	O=Cc1cccc(CC[N+](=O)[O-])c1	O=Cc1cccc(C[CH-][N+](=O)[O-])c1	1448.5
formyl	O=CCCc1cccc(C=O)c1	O=C[CH-]Cc1cccc(C=O)c1	1473.5
acetyl	CC(=O)CCc1cccc(C=O)c1	CC(=O)[CH-]Cc1cccc(C=O)c1	1485.5
carboxy	O=Cc1cccc(CCC(=O)O)c1	O=Cc1cccc(C[CH-]C(=O)O)c1	1497.3
methylsulfonyl	CS(=O)(=O)CCc1cccc(C=O)c1	CS(=O)(=O)[CH-]Cc1cccc(C=O)c1	1503.5
methoxycarbonyl	COC(=O)CCc1cccc(C=O)c1	COC(=O)[CH-]Cc1cccc(C=O)c1	1510.1
carbamoyl	NC(=O)CCc1cccc(C=O)c1	NC(=O)[CH-]Cc1cccc(C=O)c1	1521.7
cyano	N#CCCc1cccc(C=O)c1	N#C[CH-]Cc1cccc(C=O)c1	1525.8